**Enthalpies of isomers (calculated, isolated molecules, 298.15 K)**

C6H8O4 (±1.9 kJ/mol)

isomer,enthalpy above the lowest of these (kJ/mol)
C#CC[C@](O)(OC)C(=O)O,130
C=CCC(=O)[C@H](O)C(=O)O,0

C15H21N3O2 (±1.3 kJ/mol)

isomer,enthalpy above the lowest of these (kJ/mol)
C[C@]12NCC[C@H]1[C@H]2O[C@@H]1CCc2c(NO)ccnc2C1,12
C[C@]12NCC[C@H]1[C@@H]2O[C@H]1CCc2c(NO)ccnc2C1,9
C[C@]12NCC[C@H]1[C@H]2O[C@H]1CCc2c(NO)ccnc2C1,0

C8H11FO2 (±2 kJ/mol)

isomer,enthalpy above the lowest of these (kJ/mol)
CC(=O)O[C@H]1CCC=C[C@@H]1F,18
O=C(O)[C@H]1CCC=C[C@@H]1CF,0

C13H22N2O2 (±1.1 kJ/mol)

isomer,enthalpy above the lowest of these (kJ/mol)
NC(=O)[C@H]1CCC[C@H]2CCC[C@H](/C=N\O)[C@H]2C1,10
NC(=O)[C@H]1CCC[C@@H]2CCC[C@H](/C=N\O)[C@@H]2C1,8
NC(=O)[C@H]1CCC[C@H]2CCC[C@@H](/C=N/O)[C@H]2C1,4
NC(=O)[C@H]1CCC[C@@H]2CCC[C@H](/C=N/O)[C@@H]2C1,0

C5H8BF3 (±1.7 kJ/mol)

isomer,enthalpy above the lowest of these (kJ/mol)
FC(F)(F)BCC1CC1,74
C=CCCBC(F)(F)F,49
C=CCBCC(F)(F)F,0

C18H31BN2O3 (±1.4 kJ/mol)

isomer,enthalpy above the lowest of these (kJ/mol)
OB(O)[C@H]1OCC[C@H]2CCC[C@]21/C=N\[C@H]1C[C@@H]2CCCC[C@H]2CN1,27
OB(O)[C@H]1OCC[C@H]2CCC[C@]21/C=N/[C@H]1C[C@@H]2CCCC[C@H]2CN1,11
OB(O)[C@H]1OCC[C@H]2CCC[C@]21/C=N/[C@@H]1C[C@@H]2CCCC[C@H]2CN1,0

C17H21N3O (±1.3 kJ/mol)

isomer,enthalpy above the lowest of these (kJ/mol)
c1cnc2cncc(CN[C@H]3CC[C@H]4CCCO[C@@H]43)c2c1,11
c1cnc2cncc(CN[C@H]3CC[C@@H]4CCCO[C@H]43)c2c1,6
c1cnc2cncc(CN[C@H]3CC[C@@H]4CCCO[C@@H]43)c2c1,5
c1cnc2cncc(CN[C@H]3CC[C@H]4CCCO[C@H]43)c2c1,0

C7H11NO3 (±0.9 kJ/mol)

isomer,enthalpy above the lowest of these (kJ/mol)
CC[C@H]1CC[C@@H]([N+](=O)[O-])C1=O,1
CC[C@H]1CC[C@H]([N+](=O)[O-])C1=O,0